**Conformers of CC(C)(C)/C=N\OC(=O)CCN, calculated (isolated molecules, atoms numbered as in the SMILES, hydrogens last, ±0.1 kcal/mol)**

conformer,shape,energy above the lowest (kcal/mol)
1,C1-C2-C5-N6 -62°; C5-N6-O7-C8 -180°; N6-O7-C8-O9 179°; O7-C8-C10-C11 -178°; C8-C10-C11-N12 67°,0.00
2,C1-C2-C5-N6 -62°; C5-N6-O7-C8 -179°; N6-O7-C8-O9 -178°; O7-C8-C10-C11 176°; C8-C10-C11-N12 -65°,0.64
3,C1-C2-C5-N6 -62°; C5-N6-O7-C8 177°; N6-O7-C8-O9 -2°; O7-C8-C10-C11 176°; C8-C10-C11-N12 -66°,0.70
4,C1-C2-C5-N6 61°; C5-N6-O7-C8 -178°; N6-O7-C8-O9 180°; O7-C8-C10-C11 -179°; C8-C10-C11-N12 -177°,1.65